Computed reaction energies (gas phase, 298.15 K, from a machine-learned potential, ±4 kJ/mol):

reaction: ΔH (kJ/mol) | ΔG (kJ/mol) | log10 K
CC(C)(C)CC(=O)Nc1cccc(S(C)(=O)=O)c1 + ClCl ⇌ CC(C)(C)CC(=O)Nc1cccc(S(=O)(=O)CCl)c1 + Cl: -97.8 | -94.3 | 16.5
CC(C)(C)CC(=O)Nc1cccc(S(C)(=O)=O)c1 + ClCl ⇌ CC(C)(C)CC(=O)Nc1cc(S(C)(=O)=O)ccc1Cl + Cl: -122.9 | -120.0 | 21.0
CC(C)(C)CC(=O)Nc1cccc([N+](=O)[O-])c1 + ClCl ⇌ CC(C)(C)CC(=O)Nc1cc(Cl)cc([N+](=O)[O-])c1 + Cl: -116.5 | -114.0 | 20.0
CC(C)(C)CC(=O)Nc1cccc([N+](=O)[O-])c1 + C ⇌ CC(C)C + CCC(=O)Nc1cccc([N+](=O)[O-])c1: 19.8 | 7.1 | -1.2
CC(C)(C)c1cccc(NC(=O)CC#N)c1 + C ⇌ CC + CC(C)c1cccc(NC(=O)CC#N)c1: 15.8 | 8.5 | -1.5
CC(C)(C)c1cccc(NC(=O)CC#N)c1 + ClCl ⇌ CC(C)(C)c1cc(Cl)cc(NC(=O)CC#N)c1 + Cl: -121.6 | -119.5 | 20.9